Heats of reaction, calculated (gas phase, 298.15 K, ±0.5 to 1.1 kcal/mol)

reaction	type	ΔH (kcal/mol)	ΔG (kcal/mol)	log10 K
[SiH3]c1ccco1 + O[N+](=O)[O-] = O=[N+]([O-])c1ccoc1[SiH3] + O	nitration of the aromatic ring with nitric acid	-28.7	-26.8	19.7
[SiH3]c1ccco1 + O[N+](=O)[O-] = O=[N+]([O-])c1coc([SiH3])c1 + O	nitration of the aromatic ring with nitric acid	-26.8	-25.7	18.8
[SiH3]c1ccco1 + ClCl = [SiH3]c1cc(Cl)co1 + Cl	chlorination of the aromatic ring	-25.8	-25.4	18.6
[SiH3]c1ccco1 + ClCl = [SiH3]c1occc1Cl + Cl	chlorination of the aromatic ring	-26.2	-26.1	19.1
c1cc(C2CC2)oc1C1CC1 + [H][H] = CCCc1ccc(C2CC2)o1	opening of the three-membered ring with hydrogen	-37.0	-29.6	21.7
c1cc(C2CC2)oc1C1CC1 + ClCl = ClC1(c2ccc(C3CC3)o2)CC1 + Cl	chlorination of a saturated carbon	-28.4	-27.9	20.4
c1cc(C2CC2)oc1C1CC1 + [H][H] = CC(C)c1ccc(C2CC2)o1	opening of the three-membered ring with hydrogen	-37.8	-30.2	22.1
c1cc(C2CC2)oc1C1CC1 + O[N+](=O)[O-] = O=[N+]([O-])c1cc(C2CC2)oc1C1CC1 + O	nitration of the aromatic ring with nitric acid	-30.5	-29.5	21.6
c1cc(C2CC2)oc1C1CC1 + ClCl = Clc1cc(C2CC2)oc1C1CC1 + Cl	chlorination of the aromatic ring	-27.4	-27.3	20.0
c1cc(C2CC2)oc1C1CC1 + ClCl = ClC1CC1c1ccc(C2CC2)o1 + Cl	chlorination of a saturated carbon	-28.1	-27.9	20.5
c1ccc(-c2ccc(-c3ccccc3)o2)cc1 + O[N+](=O)[O-] = O=[N+]([O-])c1ccc(-c2ccc(-c3ccccc3)o2)cc1 + O	nitration of the aromatic ring with nitric acid	-30.9	-29.9	21.9
c1ccc(-c2ccc(-c3ccccc3)o2)cc1 + ClCl = Clc1cccc(-c2ccc(-c3ccccc3)o2)c1 + Cl	chlorination of the aromatic ring	-29.4	-29.1	21.4
c1ccc(-c2ccc(-c3ccccc3)o2)cc1 + O[N+](=O)[O-] = O=[N+]([O-])c1cccc(-c2ccc(-c3ccccc3)o2)c1 + O	nitration of the aromatic ring with nitric acid	-30.5	-29.2	21.4
c1ccc(-c2ccc(-c3ccccc3)o2)cc1 + ClCl = Clc1ccccc1-c1ccc(-c2ccccc2)o1 + Cl	chlorination of the aromatic ring	-27.4	-26.9	19.7
c1ccc(-c2ccc(C3CC3)o2)cc1 + O[N+](=O)[O-] = O=[N+]([O-])c1ccc(-c2ccc(C3CC3)o2)cc1 + O	nitration of the aromatic ring with nitric acid	-31.3	-29.8	21.9
c1ccc(-c2ccc(C3CC3)o2)cc1 + ClCl = Clc1cccc(-c2ccc(C3CC3)o2)c1 + Cl	chlorination of the aromatic ring	-28.3	-27.7	20.3
c1ccc(-c2ccc(C3CC3)o2)cc1 + O[N+](=O)[O-] = O=[N+]([O-])c1ccccc1-c1ccc(C2CC2)o1 + O	nitration of the aromatic ring with nitric acid	-25.7	-24.0	17.6
c1ccc(-c2ccc(C3CC3)o2)cc1 + ClCl = ClC1(c2ccc(-c3ccccc3)o2)CC1 + Cl	chlorination of a saturated carbon	-27.7	-26.7	19.6
c1ccc(-c2ccc(C3CC3)o2)cc1 + ClCl = Clc1ccccc1-c1ccc(C2CC2)o1 + Cl	chlorination of the aromatic ring	-27.6	-26.7	19.6
c1ccc(-c2ccc(C3CC3)o2)cc1 + [H][H] = CCCc1ccc(-c2ccccc2)o1	opening of the three-membered ring with hydrogen	-36.0	-28.1	20.6
c1ccc(-c2ccc(C3CC3)o2)cc1 + ClCl = ClC1CC1c1ccc(-c2ccccc2)o1 + Cl	chlorination of a saturated carbon	-27.4	-26.7	19.6
c1ccc(-c2ccc(C3CC3)o2)cc1 + [H][H] = CC(C)c1ccc(-c2ccccc2)o1	opening of the three-membered ring with hydrogen	-37.3	-29.2	21.4
c1ccc(Cc2ccc(-c3ccccc3)o2)cc1 + ClCl = Clc1cccc(Cc2ccc(-c3ccccc3)o2)c1 + Cl	chlorination of the aromatic ring	-29.4	-28.6	20.9
c1ccc(Cc2ccc(-c3ccccc3)o2)cc1 + O[N+](=O)[O-] = O=[N+]([O-])c1ccc(-c2ccc(Cc3ccccc3)o2)cc1 + O	nitration of the aromatic ring with nitric acid	-31.2	-29.6	21.7
c1ccc(Cc2ccc(-c3ccccc3)o2)cc1 + ClCl = ClC(c1ccccc1)c1ccc(-c2ccccc2)o1 + Cl	chlorination of a saturated carbon	-27.5	-26.7	19.6
c1ccc(Cc2ccc(-c3ccccc3)o2)cc1 + C = Cc1ccc(-c2ccccc2)o1 + Cc1ccccc1	exchange of groups with methane	2.4	-1.2	0.9
c1ccc(Cc2ccc(-c3ccccc3)o2)cc1 + O[N+](=O)[O-] = O=[N+]([O-])c1cc(Cc2ccccc2)oc1-c1ccccc1 + O	nitration of the aromatic ring with nitric acid	-25.6	-23.9	17.5
c1ccc(Cc2ccc(-c3ccccc3)o2)cc1 + ClCl = Clc1ccc(Cc2ccc(-c3ccccc3)o2)cc1 + Cl	chlorination of the aromatic ring	-29.1	-28.4	20.8
c1ccc(Oc2ccco2)cc1 + ClCl = Clc1ccoc1Oc1ccccc1 + Cl	chlorination of the aromatic ring	-25.3	-24.6	18.0
c1ccc(Oc2ccco2)cc1 + O[N+](=O)[O-] = O=[N+]([O-])c1ccc(Oc2ccccc2)o1 + O	nitration of the aromatic ring with nitric acid	-25.6	-24.0	17.6
c1ccc(Oc2ccco2)cc1 + ClCl = Clc1ccc(Oc2ccco2)cc1 + Cl	chlorination of the aromatic ring	-28.8	-28.3	20.8
c1ccc(Oc2ccco2)cc1 + O[N+](=O)[O-] = O=[N+]([O-])c1ccoc1Oc1ccccc1 + O	nitration of the aromatic ring with nitric acid	-26.0	-24.2	17.7
c1coc(-c2ccco2)c1 + ClCl = Clc1coc(-c2ccco2)c1 + Cl	chlorination of the aromatic ring	-25.9	-25.9	19.0
c1coc(-c2ccco2)c1 + O[N+](=O)[O-] = O=[N+]([O-])c1ccoc1-c1ccco1 + O	nitration of the aromatic ring with nitric acid	-25.8	-24.4	17.9
c1coc(-c2ccco2)c1 + O[N+](=O)[O-] = O=[N+]([O-])c1ccc(-c2ccco2)o1 + O	nitration of the aromatic ring with nitric acid	-25.8	-24.8	18.2
c1coc(-c2ccco2)c1 + ClCl = Clc1ccoc1-c1ccco1 + Cl	chlorination of the aromatic ring	-25.3	-25.1	18.4
c1csc(-c2ccc(-c3cccs3)o2)c1 + ClCl = Clc1ccsc1-c1ccc(-c2cccs2)o1 + Cl	chlorination of the aromatic ring	-28.0	-27.6	20.2
c1csc(-c2ccc(-c3cccs3)o2)c1 + O[N+](=O)[O-] = O=[N+]([O-])c1ccc(-c2ccc(-c3cccs3)o2)s1 + O	nitration of the aromatic ring with nitric acid	-26.8	-25.6	18.8
c1csc(-c2ccc(-c3cccs3)o2)c1 + O[N+](=O)[O-] = O=[N+]([O-])c1csc(-c2ccc(-c3cccs3)o2)c1 + O	nitration of the aromatic ring with nitric acid	-28.7	-27.5	20.1
c1csc(-c2ccc(-c3cccs3)o2)c1 + ClCl = Clc1cc(-c2cccs2)oc1-c1cccs1 + Cl	chlorination of the aromatic ring	-26.6	-26.4	19.4
c1csc(-c2ccc(C3CCC3)o2)c1 + ClCl = ClC1(c2ccc(-c3cccs3)o2)CCC1 + Cl	chlorination of a saturated carbon	-30.6	-29.5	21.7
c1csc(-c2ccc(C3CCC3)o2)c1 + [H][H] = CCC(C)c1ccc(-c2cccs2)o1	opening of the four-membered ring with hydrogen	-35.2	-27.7	20.3
c1csc(-c2ccc(C3CCC3)o2)c1 + [H][H] = CCCCc1ccc(-c2cccs2)o1	opening of the four-membered ring with hydrogen	-33.7	-26.4	19.4
c1csc(-c2ccc(C3CCC3)o2)c1 + ClCl = Clc1cc(-c2cccs2)oc1C1CCC1 + Cl	chlorination of the aromatic ring	-27.0	-26.6	19.5
c1csc(-c2ccc(C3CCC3)o2)c1 + ClCl = ClC1CC(c2ccc(-c3cccs3)o2)C1 + Cl	chlorination of a saturated carbon	-32.0	-31.1	22.8
c1csc(-c2ccc(C3CCC3)o2)c1 + O[N+](=O)[O-] = O=[N+]([O-])c1ccc(-c2ccc(C3CCC3)o2)s1 + O	nitration of the aromatic ring with nitric acid	-27.2	-25.6	18.8
c1csc(-c2ccc(C3CCC3)o2)c1 + O[N+](=O)[O-] = O=[N+]([O-])c1cc(-c2cccs2)oc1C1CCC1 + O	nitration of the aromatic ring with nitric acid	-28.2	-26.8	19.6
c1csc(-c2ccc(C3CCC3)o2)c1 + ClCl = Clc1csc(-c2ccc(C3CCC3)o2)c1 + Cl	chlorination of the aromatic ring	-27.7	-27.1	19.9
c1csc(-c2ccc(C3CO3)o2)c1 + ClCl = Clc1cc(C2CO2)oc1-c1cccs1 + Cl	chlorination of the aromatic ring	-26.7	-26.0	19.1
c1csc(-c2ccc(C3CO3)o2)c1 + O[N+](=O)[O-] = O=[N+]([O-])c1csc(-c2ccc(C3CO3)o2)c1 + O	nitration of the aromatic ring with nitric acid	-28.7	-27.3	20.0
c1csc(-c2ccc(C3CO3)o2)c1 + ClCl = ClC1(c2ccc(-c3cccs3)o2)CO1 + Cl	chlorination of a saturated carbon	-29.4	-28.5	20.9
c1csc(-c2ccc(C3CO3)o2)c1 + ClCl = Clc1csc(-c2ccc(C3CO3)o2)c1 + Cl	chlorination of the aromatic ring	-27.5	-27.0	19.8
c1csc(-c2ccc(C3CO3)o2)c1 + O[N+](=O)[O-] = O=[N+]([O-])c1cc(C2CO2)oc1-c1cccs1 + O	nitration of the aromatic ring with nitric acid	-26.2	-24.5	18.0
c1csc(-c2ccc(C3CO3)o2)c1 + O = OCC(O)c1ccc(-c2cccs2)o1	opening of the epoxide with water	-23.0	-12.0	8.8
c1csc(-c2ccc(C3CO3)o2)c1 + ClCl = ClC1OC1c1ccc(-c2cccs2)o1 + Cl	chlorination of a saturated carbon	-31.4	-30.7	22.5
Brc1ccc(Br)s1 + O[N+](=O)[O-] = O=[N+]([O-])c1cc(Br)sc1Br + O	nitration of the aromatic ring with nitric acid	-23.9	-22.8	16.7
Brc1ccc(Br)s1 + Cl = Clc1ccc(Br)s1 + Br	exchange of bromine for chlorine	1.7	1.3	-1.0
Brc1ccc(Br)s1 + ClCl = Clc1cc(Br)sc1Br + Cl	chlorination of the aromatic ring	-26.6	-26.6	19.5
Brc1ccc(C2CC2)s1 + O[N+](=O)[O-] = O=[N+]([O-])c1cc(C2CC2)sc1Br + O	nitration of the aromatic ring with nitric acid	-25.4	-23.9	17.5
Brc1ccc(C2CC2)s1 + O[N+](=O)[O-] = O=[N+]([O-])c1cc(Br)sc1C1CC1 + O	nitration of the aromatic ring with nitric acid	-28.2	-26.7	19.6
Brc1ccc(C2CC2)s1 + [H][H] = CC(C)c1ccc(Br)s1	opening of the three-membered ring with hydrogen	-37.5	-29.6	21.7
Brc1ccc(C2CC2)s1 + [H][H] = CCCc1ccc(Br)s1	opening of the three-membered ring with hydrogen	-36.4	-28.6	20.9
Brc1ccc(C2CC2)s1 + ClCl = ClC1(c2ccc(Br)s2)CC1 + Cl	chlorination of a saturated carbon	-28.1	-27.4	20.1
Brc1ccc(C2CC2)s1 + ClCl = Clc1cc(Br)sc1C1CC1 + Cl	chlorination of the aromatic ring	-28.0	-27.5	20.2
Brc1ccc(C2CC2)s1 + Cl = Clc1ccc(C2CC2)s1 + Br	exchange of bromine for chlorine	1.7	1.7	-1.2
Brc1ccc(C2CC2)s1 + ClCl = Clc1cc(C2CC2)sc1Br + Cl	chlorination of the aromatic ring	-27.3	-26.8	19.7